# Proton affinities, calculated (gas phase, 298.15 K, machine-learned potential, ±0.5 kcal/mol)

## CC=C=COC

ion formed,atom,proton affinity (kcal/mol)
CC=C=C[OH+]C,O,188.9

## CC(=O)NCC(O)O

ion formed,atom,proton affinity (kcal/mol)
CC(=[OH+])NCC(O)O,O,217.7

## CSc1nc(N)co1

ion formed,atom,proton affinity (kcal/mol)
CSc1[nH+]c(N)co1,N,219.2
CSc1nc([NH3+])co1,N,206.1
C[SH+]c1nc(N)co1,S,189.6

## N#CCBC1CO1

ion formed,atom,proton affinity (kcal/mol)
[NH+]#CCBC1CO1,N,193.3
N#CCBC1C[OH+]1,O,183.3

## CCC1CC(S)C(=O)O1

ion formed,atom,proton affinity (kcal/mol)
CCC1CC(S)C(=[OH+])O1,O,202.3
CCC1CC([SH2+])C(=O)O1,S,187.3
CCC1CC(S)C(=O)[OH+]1,O,183.2

## COC(C)=NCC#N

ion formed,atom,proton affinity (kcal/mol)
COC(C)=[NH+]CC#N,N,217.6
COC(C)=NCC#[NH+],N,193.7
C[OH+]C(C)=NCC#N,O,177.9

## O=C(O)Cn1cccc1

ion formed,atom,proton affinity (kcal/mol)
OC(=[OH+])Cn1cccc1,O,194.1
O=C([OH2+])Cn1cccc1,O,175.8